## Proton affinities of O=C1CCC(c2ccccc2)CC1CO (computed, gas phase, 298.15 K, from a machine-learned potential, ±0.6 kcal/mol)

ion formed: atom; proton affinity (kcal/mol)
- OCC1CC(c2ccccc2)CCC1=[OH+]: O; 210.3